Enthalpies of isomers, calculated (gas phase, 298.15 K, ±1 kJ/mol)

**C11H20FN2O2P**

isomer: enthalpy above the lowest of these (kJ/mol)
N#CCCOC[P@](CCO)[C@H]1CCNC[C@H]1F: 18.6
N#CCCOC[P@](CCO)[C@@H]1CCNC[C@H]1F: 0.0
N#CCCOC[P@](CCO)[C@H]1CCNC[C@@H]1F: 14.2
N#CCCOC[P@](CCO)[C@@H]1CCNC[C@@H]1F: 11.3

**C7H13NO3S**

CN(C)[C@H]1COC(=O)[C@@H]1[S@@](C)=O: 0.0
CN(C)[C@H]1COC(=O)[C@@H]1[S@](C)=O: 0.4
CN(C)[C@H]1COC(=O)[C@H]1[S@](C)=O: 9.6
CN(C)[C@H]1COC(=O)[C@H]1[S@@](C)=O: 3.6

**C7H13NO2**

CCC/N=C\CC(=O)OC: 14.6
CCC/N=C/CC(=O)OC: 0.0

**C11H19N5O2S**

NN[C@H]1CCO[C@H]2CC[C@H](CSc3nnno3)C[C@H]12: 0.9
NN[C@H]1CCO[C@H]2CC[C@@H](CSc3nnno3)C[C@H]12: 4.7
NN[C@H]1CCO[C@H]2CC[C@H](CSc3nnno3)C[C@@H]12: 26.9
NN[C@H]1CCO[C@H]2CC[C@@H](CSc3nnno3)C[C@@H]12: 0.0

**C12H14O4S**

COC(=O)C/C=C/c1cccc(S(C)(=O)=O)c1: 0.0
COC(=O)C/C=C\c1cccc(S(C)(=O)=O)c1: 2.1

**C18H18N2O4**

COC(=O)c1cc(/C=N\O)cc(OCc2cc3c(cn2)CCC3)c1: 9.9
COC(=O)c1cc(/C=N/O)cc(OCc2cc3c(cn2)CCC3)c1: 0.0

**C6H9NO2**

C/C=C(/C1CC1)[N+](=O)[O-]: 4.9
C/C=C(\C1CC1)[N+](=O)[O-]: 0.0

**C8H16N2O2**

CC(C)[C@H]1CCC[C@H]([N+](=O)[O-])N1: 0.0
CC(C)[C@H]1CCC[C@@H]([N+](=O)[O-])N1: 14.3